Conformers (calculated, isolated molecules, atoms numbered as in the SMILES, hydrogens last, ±0.1 kcal/mol)

C1CC[C@@H]2C[C@@H]3CCCC[C@@H]3[C@H]2CC1:

conformer: shape | ΔE (kcal/mol)
1: C5 on C6 axial; C12 on C11 equatorial | 0.00
2: C5 on C6 equatorial; C12 on C11 axial | 2.07
3: differs in other angles | 2.58
4: differs in other angles | 3.32
5: C5 on C6 axial; C12 on C11 equatorial | 5.31

C1CC[C@@H]2C[C@H]3CCCC[C@@H]3[C@@H]2CC1:

1: C5 on C6 equatorial; C12 on C11 equatorial | 0.00
2: C5 on C6 equatorial; C12 on C11 equatorial | 2.01
3: differs in other angles | 6.73
4: differs in other angles | 6.99

C1CC[C@@H]2C[C@H]3CCCC[C@@H]3[C@H]2CC1:

1: C5 on C6 equatorial; C12 on C11 equatorial | 0.00
2: C5 on C6 equatorial; C12 on C11 equatorial | 1.29
3: C5 on C6 equatorial; C12 on C11 equatorial | 1.74
4: C5 on C6 equatorial; C12 on C11 equatorial | 4.70

C1CC[C@@H]2C[C@@H]3CCCC[C@@H]3C[C@H]2C1:

1: differs in other angles | 0.00
2: differs in other angles | 4.11
3: differs in other angles | 6.59

C1CC[C@@H]2C[C@@H]3CCCC[C@H]3C[C@H]2C1:

1: C5 on C4 equatorial; C12 on C13 equatorial; C3 on C4 equatorial; C7 on C6 equatorial; C10 on C11 equatorial; C14 on C13 equatorial; C5 on C6 equatorial; C12 on C11 equatorial | 0.00
2: differs in other angles | 6.39

C1CC[C@@H]2C[C@H]3CCCC[C@@H]3C[C@H]2C1:

1: differs in other angles | 0.00
2: differs in other angles | 5.79